Calculated positions (Å), relaxed molecules. Atoms in the order of the SMILES, hydrogens last

atom  x (Å)   y (Å)   z (Å)
C1    3.595   0.600   -2.044
C2    2.657   -0.385  -1.350
C3    2.324   0.132   0.046
C4    3.349   -1.742  -1.243
C5    1.378   -0.495  -2.200
C6    0.310   -1.386  -1.624
C7    -0.885  -0.968  -1.298
C8    -2.080  -0.524  -0.980
C9    -2.469  0.015   0.331
C10   -1.570  0.104   1.399
C11   -1.962  0.620   2.621
C12   -3.271  1.070   2.820
N13   -3.679  1.535   4.074
C14   -4.173  0.983   1.762
C15   -3.773  0.463   0.537
H16   3.137   1.588   -2.117
H17   4.529   0.701   -1.488
H18   3.837   0.263   -3.053
H19   1.706   -0.583  0.590
H20   3.237   0.296   0.620
H21   1.779   1.076   -0.007
H22   2.722   -2.472  -0.731
H23   3.593   -2.134  -2.232
H24   4.278   -1.651  -0.679
H25   1.659   -0.871  -3.189
H26   0.961   0.504   -2.341
H27   0.548   -2.437  -1.484
H28   -2.854  -0.549  -1.741
H29   -0.552  -0.236  1.262
H30   -1.251  0.674   3.437
H31   -2.934  1.917   4.632
H32   -4.467  2.160   4.043
H33   -5.192  1.321   1.898
H34   -4.488  0.406   -0.273

Bonds of each atom but hydrogen, with their lengths:
C1: C2 1.527, H16 1.091, H17 1.092, H18 1.091
C2: C1 1.527, C3 1.525, C4 1.527, C5 1.540
C3: C2 1.525, H19 1.090, H20 1.091, H21 1.091
C4: C2 1.527, H22 1.090, H23 1.091, H24 1.091
C5: C2 1.540, C6 1.505, H25 1.095, H26 1.092
C6: C5 1.505, C7 1.307, H27 1.087
C7: C6 1.307, C8 1.314
C8: C7 1.314, C9 1.470, H28 1.086
C9: C8 1.470, C10 1.399, C15 1.394
C10: C9 1.399, C11 1.383, H29 1.082
C11: C10 1.383, C12 1.398, H30 1.084
C12: C11 1.398, N13 1.398, C14 1.393
N13: C12 1.398, H31 1.006, H32 1.006
C14: C12 1.393, C15 1.390, H33 1.082
C15: C9 1.394, C14 1.390, H34 1.082

Double bonds: C6=C7, C7=C8
Aromatic bonds: C9:C10, C9:C15, C10:C11, C11:C12, C12:C14, C14:C15

SMILES: CC(C)(C)CC=C=Cc1ccc(N)cc1


atom  x (Å)   y (Å)   z (Å)
F1    1.768   0.359   2.149
C2    0.560   1.019   1.958
C3    0.093   0.806   0.557
N4    -1.365  0.919   0.381
C5    -0.702  -0.386  0.217
C6    -0.610  -0.977  -1.146
C7    0.682   -1.224  -1.782
O8    -0.123  -0.099  -2.162
H9    -0.167  0.617   2.663
H10   0.725   2.074   2.168
H11   0.714   1.216   -0.229
H12   -1.538  1.306   -0.542
H13   -0.933  -1.092  1.005
H14   -1.458  -1.577  -1.458
H15   0.771   -1.990  -2.540
H16   1.582   -0.971  -1.237

Bonds of each atom but hydrogen, with their lengths:
F1: C2 1.390
C2: F1 1.390, C3 1.492, H9 1.090, H10 1.088
C3: C2 1.492, N4 1.473, C5 1.473, H11 1.082
N4: C3 1.473, C5 1.473, H12 1.016
C5: C3 1.473, N4 1.473, C6 1.488, H13 1.083
C6: C5 1.488, C7 1.461, O8 1.428, H14 1.085
C7: C6 1.461, O8 1.435, H15 1.081, H16 1.082
O8: C6 1.428, C7 1.435

SMILES: FC[C@@H]1N[C@H]1[C@@H]1CO1


atom  x (Å)   y (Å)   z (Å)
N1    -1.713  1.266   1.422
C2    -1.413  0.451   0.657
C3    -0.910  -0.533  -0.291
B4    0.664   -0.422  -0.493
N5    1.391   0.529   0.196
H6    -1.168  -1.534  0.058
H7    -1.417  -0.404  -1.248
H8    1.216   -1.164  -1.242
H9    2.384   0.634   0.101
H10   0.966   1.177   0.840

Bonds of each atom but hydrogen, with their lengths:
N1: C2 1.157
C2: N1 1.157, C3 1.456
C3: C2 1.456, B4 1.591, H6 1.091, H7 1.091
B4: C3 1.591, N5 1.381, H8 1.190
N5: B4 1.381, H9 1.003, H10 1.008

Triple bond: N1#C2

SMILES: N#CCBN